Calculated reaction energies (isolated molecules, 298.15 K, from a machine-learned potential, ±0.03 eV):

| reaction | type | heat of reaction (eV) |
| --- | --- | --- |
| CSCN(C)C(=O)C[N+](=O)[O-] + OO ⇌ CN(CS(C)=O)C(=O)C[N+](=O)[O-] + O | oxidation of the sulfur atom with hydrogen peroxide | -2.189 |
| CN(CC(F)(F)F)c1ncco1 + ClCl ⇌ CN(c1ncco1)C(Cl)C(F)(F)F + Cl | chlorination of a saturated carbon | -1.136 |